Enthalpies of isomers of C15H16OS (calculated, isolated molecules, 298.15 K, ±0.7 kcal/mol):

isomer,relative enthalpy (kcal/mol)
CSc1ccc(C(C)C)c2ccc(C=O)cc12,0.0
OCCc1ccccc1CSc1ccccc1,6.4
CSc1cc(CO)cc(Cc2ccccc2)c1,7.3
C#C[C@H]1CSCC[C@H](C(=O)c2ccccc2)C1,45.1